Enthalpies of isomers of C10H10N2O4, calculated (gas phase, 298.15 K, from a machine-learned potential, ±0.3 kcal/mol):

isomer: enthalpy above the lowest of these (kcal/mol)
CC(=O)O/C=N\OC(=O)Cc1ccncc1: 0.0
CC(=O)O/C=N/OC(=O)Cc1ccncc1: 1.3